Calculated geometry of C/C=C/C=C=O, C5H6O (gas phase, Å, at the energy minimum):

12
C/C=C/C=C=O
H 1.088 0.258 0.761
C -0.458 -0.710 -0.265
H 0.116 -2.718 -0.752
H -1.327 -0.583 -0.902
C 0.219 0.376 0.124
C -0.092 -2.105 0.125
H -0.905 -2.589 0.667
C 0.547 2.790 0.139
H 0.792 -2.113 0.762
C -0.140 1.736 -0.258
H -0.992 1.937 -0.891
O 1.152 3.719 0.490

Rotational constants (GHz): 22.746, 1.338, 1.274